Conformers (calculated, isolated molecules, atoms numbered as in the SMILES, hydrogens last, from a machine-learned potential, ±0.4 kJ/mol)

**O[C@@H]1CO[C@@H](Cc2ccccc2)C1**

conformer: shape, energy above the lowest (kJ/mol)
- 1: H14-O1-C2-C3 42°; O4-C5-C6-C7 60°; C5-C6-C7-C8 100°, 0.0
- 2: H14-O1-C2-C3 -59°; O4-C5-C6-C7 66°; C5-C6-C7-C8 -75°, 2.2
- 3: H14-O1-C2-C3 175°; O4-C5-C6-C7 -180°; C5-C6-C7-C8 76°, 3.2
- 4: H14-O1-C2-C3 -168°; O4-C5-C6-C7 67°; C5-C6-C7-C8 100°, 4.7
- 5: H14-O1-C2-C3 59°; O4-C5-C6-C7 66°; C5-C6-C7-C8 -79°, 6.3

**O[C@@H]1CO[C@H](Cc2ccccc2)C1**

- 1: H14-O1-C2-C3 59°; O4-C5-C6-C7 -66°; C5-C6-C7-C8 77°, 0.0
- 2: H14-O1-C2-C3 43°; O4-C5-C6-C7 174°; C5-C6-C7-C8 101°, 7.7
- 3: H14-O1-C2-C3 -175°; O4-C5-C6-C7 177°; C5-C6-C7-C8 -74°, 12.0
- 4: H14-O1-C2-C3 60°; O4-C5-C6-C7 -65°; C5-C6-C7-C8 75°, 12.4

**O[C@@H]1CO[C@H](F)C1**

- 1: H8-O1-C2-C3 65°, 0.0
- 2: H8-O1-C2-C3 -179°, 12.0
- 3: H8-O1-C2-C3 179°, 12.1
- 4: H8-O1-C2-C3 -78°, 13.6

**O[C@@H]1CO[C@@H](c2ccccc2)C1**

- 1: H13-O1-C2-C3 -179°; O4-C5-C6-C7 25°, 0.0
- 2: H13-O1-C2-C3 -59°; O4-C5-C6-C7 -155°, 0.3
- 3: H13-O1-C2-C3 -170°; O4-C5-C6-C7 -172°, 6.6
- 4: H13-O1-C2-C3 60°; O4-C5-C6-C7 4°, 7.3

**OC[C@@H]1CO[C@H](Br)C1**

- 1: H9-O1-C2-C3 174°; O1-C2-C3-C4 -62°, 0.0
- 2: H9-O1-C2-C3 -174°; O1-C2-C3-C4 -177°, 1.3
- 3: H9-O1-C2-C3 -88°; O1-C2-C3-C4 158°, 5.9
- 4: H9-O1-C2-C3 177°; O1-C2-C3-C4 59°, 8.6

**OC[C@@H]1CO[C@@H](C(F)(F)F)C1**

- 1: H12-O1-C2-C3 -50°; O1-C2-C3-C4 63°; O5-C6-C7-F8 60°; hydrogen bond O1-H···O5 2.19 Å, 0.0
- 2: H12-O1-C2-C3 175°; O1-C2-C3-C4 -67°; O5-C6-C7-F8 180°, 3.2
- 3: H12-O1-C2-C3 -179°; O1-C2-C3-C4 175°; O5-C6-C7-F8 -61°, 3.9
- 4: H12-O1-C2-C3 69°; O1-C2-C3-C4 172°; O5-C6-C7-F8 -61°, 4.8
- 5: H12-O1-C2-C3 179°; O1-C2-C3-C4 59°; O5-C6-C7-F8 65°, 5.6